Geometry (computed, isolated molecules, Å, at the energy minimum)

**Cc1cccc2nc3c(c(S(N)(=O)=O)c12)C[C@@H](F)S3, C12H11FN2O2S2**

Rotational constants (GHz): 0.441, 0.305, 0.203

30
Cc1cccc2nc3c(c(S(N)(=O)=O)c12)C[C@@H](F)S3
C 0.8607 -1.4355 -1.5388
C 1.4126 -0.5625 -2.6376
H -0.5267 2.3551 2.4071
H -1.0789 2.9481 0.8329
C 0.1782 -0.9493 -0.3797
H 1.4134 -3.1635 -2.6295
O 0.9065 2.4896 -1.3214
H 0.3600 -4.7808 -1.0930
C 0.1328 0.4159 0.0880
S 1.4128 1.5882 -0.3360
C -0.5947 -1.8795 0.3792
H 1.2645 -1.0727 -3.5876
C -2.6123 2.0582 2.0400
C -0.8350 0.7932 0.9818
C -1.1716 2.1392 1.5558
F -3.4659 2.3398 0.9867
H -2.8363 2.7649 2.8346
C -1.6550 -0.2356 1.5307
O 2.6149 0.8442 -0.5189
S -2.8794 0.3831 2.6364
H 2.5035 2.2430 1.4682
N -1.5004 -1.5066 1.3355
H -1.0745 -3.9232 0.7683
C 0.2803 -3.7221 -0.8921
H 1.4877 3.4449 0.8657
C -0.4947 -3.2652 0.1383
C 0.9065 -2.7996 -1.7455
H 0.9031 0.3965 -2.6989
H 2.4734 -0.3667 -2.5112
N 1.6145 2.4588 1.0410

**C#CCCC(=O)OC(C)C, C8H12O2**

Rotational constants (GHz): 3.919, 0.508, 0.481

22
C#CCCC(=O)OC(C)C
H 1.7400 0.5604 0.7441
O -0.6561 0.9549 -1.1717
C -2.5715 0.1349 1.2083
C 2.0934 1.4454 -1.2031
H -3.6497 -0.0201 1.2179
H 1.9446 -0.6108 -0.5315
C -1.9123 -0.8925 0.3139
H -1.7722 -2.4505 1.7852
H 5.7936 1.6353 -0.7973
C 0.0147 0.2631 -0.4466
C -2.1485 -2.3122 0.7724
C 3.5443 1.5344 -1.0570
H -2.1990 0.0351 2.2276
H 1.8397 1.2358 -2.2415
H -2.2393 -0.7563 -0.7156
C 4.7399 1.5832 -0.9137
C 1.5104 0.3623 -0.3029
H 1.6388 2.4062 -0.9645
H -1.6476 -3.0198 0.1153
H -3.2157 -2.5277 0.7674
O -0.4755 -0.7030 0.3426
H -2.3720 1.1420 0.8504

**CN[C@@H]1CC[C@@H](CNC(N)=O)[C@H](C(C)C)C1, C12H25N3O**

Rotational constants (GHz): 0.590, 0.335, 0.250

41
CN[C@@H]1CC[C@@H](CNC(N)=O)[C@H](C(C)C)C1
H 1.8226 -2.7742 -0.9045
H -1.1116 -3.8832 -1.2934
C -0.1667 -2.2744 -0.1974
C -0.9032 -2.8205 -1.4177
C 0.6907 1.3009 -1.5415
H 1.0462 -4.0491 0.0243
H -0.7710 -2.5397 0.6763
C 0.7092 -0.2182 -1.4420
C 1.3287 3.1233 -3.0495
H 1.1892 3.0008 -0.2922
H 1.7138 -2.6453 0.8509
H 1.8267 3.3163 -3.9977
N -1.6310 -0.3425 2.3099
C -0.0669 -0.7379 -0.2302
C 0.5078 -0.1242 1.0555
N 1.3836 1.6985 -2.7624
H 1.5550 -0.4363 1.1489
H 2.3497 1.3996 -2.7034
H -0.3100 -2.7074 -2.3244
H 1.7848 3.7642 -2.2873
H 2.2993 1.6416 -0.1710
H 0.2030 -0.0554 3.1832
H -0.0346 -1.6572 2.4930
H 0.8974 1.8286 1.8798
C -0.2006 -0.5927 2.3264
H -1.8522 -2.3047 -1.5716
H 0.3071 -0.6241 -2.3699
C 1.1828 -2.9697 -0.0436
H -0.5572 1.7345 0.9158
N -3.5755 0.6486 3.0650
H 1.7544 -0.5430 -1.3754
H -0.3511 1.6246 -1.6575
O -1.5402 1.4218 3.7492
C 1.2399 1.9118 -0.2541
H -1.0951 -0.3629 -0.3234
C 0.4838 1.4005 0.9653
H -3.9493 1.4983 3.4512
H -4.0207 0.3616 2.2100
H 0.2854 3.4206 -3.1559
C -2.1875 0.6379 3.0822
H -2.2369 -1.0710 1.9793

**CN[C@@H]1CC[C@H](CNC(N)=O)[C@@H](C(C)C)C1, C12H25N3O**

Rotational constants (GHz): 0.590, 0.378, 0.307

41
CN[C@@H]1CC[C@H](CNC(N)=O)[C@@H](C(C)C)C1
H -0.0045 1.4953 1.4825
H -1.3623 -0.4444 -2.0767
H 0.0954 -3.0743 -1.6231
H 0.9863 2.7231 0.7216
C 1.8758 -0.5856 1.2762
H 1.3242 -2.1431 -0.1094
H -0.6305 2.9938 -1.0706
H 1.1734 1.3414 -1.3171
C 0.3631 1.1411 -0.6048
C 0.8217 -2.3785 2.5515
N -3.3960 2.2370 1.5074
H 0.2259 -2.5518 3.4452
C 0.4899 -0.7886 -3.0641
O -1.8811 3.7624 0.7490
H 0.7182 0.2609 -3.2481
C -0.8493 1.9284 -1.1026
H -0.5977 -0.5768 0.2314
H 0.0226 -1.1896 -3.9639
H 2.8999 1.1654 0.6104
H 1.4327 -1.3175 -2.9201
H 2.8457 -1.0577 1.5020
H 2.2379 -0.8252 -0.8123
H -1.3669 -2.7957 -2.5560
H -1.0800 1.6675 -2.1356
H -3.8021 2.9972 2.0248
N 0.8852 -0.9507 2.2859
H 1.8092 -2.8383 2.6961
C 0.1381 -0.3806 -0.5581
C -0.7934 -2.4473 -1.6968
H 2.3239 1.2769 2.2638
C -0.4288 -0.9736 -1.8601
H 0.3316 -2.8939 1.7263
H 1.1097 -0.4639 3.1436
H -2.3150 0.7871 -0.1085
H -1.3949 -2.6091 -0.8008
N -2.0405 1.7364 -0.2945
C 2.0558 0.9273 1.2631
H -4.0695 1.5907 1.1345
C 0.8071 1.6477 0.7685
C -2.3951 2.6651 0.6478
C 1.4343 -1.0584 -0.1082